## Conformers (computed, gas phase, atoms numbered as in the SMILES, hydrogens last, from a machine-learned potential, ±0.1 kcal/mol)

### COCc1nn(COC)nc1F

conformer	shape	relative energy (kcal/mol)
1	C1-O2-C3-C4 -71°; O2-C3-C4-N5 100°; N5-N6-C7-O8 -83°; N6-C7-O8-C9 -72°	0.00
2	C1-O2-C3-C4 -70°; O2-C3-C4-N5 101°; N5-N6-C7-O8 -95°; N6-C7-O8-C9 70°	0.11
3	C1-O2-C3-C4 71°; O2-C3-C4-N5 -101°; N5-N6-C7-O8 -81°; N6-C7-O8-C9 -70°	0.14
4	C1-O2-C3-C4 -71°; O2-C3-C4-N5 105°; N5-N6-C7-O8 95°; N6-C7-O8-C9 -70°	0.17
5	C1-O2-C3-C4 177°; O2-C3-C4-N5 102°; N5-N6-C7-O8 -96°; N6-C7-O8-C9 68°	0.41

### COc1ccc(S)c([C@](Cl)(CNN)[C@@H](N)C(C)C)c1

conformer	shape	relative energy (kcal/mol)
1	C1-O2-C3-C4 0°; C5-C6-S7-H25 110°; C6-C8-C9-Cl10 175°; C8-C9-C11-N12 24°; C9-C11-N12-N13 70°	0.00
2	C1-O2-C3-C4 179°; C5-C6-S7-H25 23°; C6-C8-C9-Cl10 -180°; C8-C9-C11-N12 179°; C9-C11-N12-N13 178°	0.11
3	C1-O2-C3-C4 177°; C5-C6-S7-H25 -143°; C6-C8-C9-Cl10 -59°; C8-C9-C11-N12 57°; C9-C11-N12-N13 170°	0.56
4	C1-O2-C3-C4 180°; C5-C6-S7-H25 -62°; C6-C8-C9-Cl10 177°; C8-C9-C11-N12 -165°; C9-C11-N12-N13 -169°	2.62
5	C1-O2-C3-C4 1°; C5-C6-S7-H25 -144°; C6-C8-C9-Cl10 -58°; C8-C9-C11-N12 61°; C9-C11-N12-N13 173°	2.97